**Enthalpies of homolysis, computed (isolated molecules, 298.15 K, some bonds left out, ±0.6 kcal/mol)**

BrC1CC1C#Cc1ccc(Nc2nnc[nH]2)c2ccncc12:

| bond | radicals formed | enthalpy of homolysis (kcal/mol) |
| --- | --- | --- |
| C-C | [C]#CC1CC1Br + [c]1ccc(Nc2nnc[nH]2)c2ccncc12 | 140.6 |
| C-C | BrC1[CH]C1 + [C]#Cc1ccc(Nc2nnc[nH]2)c2ccncc12 | 128.1 |
| C-H | BrC1CC1C#Cc1ccc(Nc2nn[c][nH]2)c2ccncc12 + hydrogen atom ([H]) | 117.9 |
| C-H | BrC1CC1C#Cc1[c]cc(Nc2nnc[nH]2)c2ccncc12 + hydrogen atom ([H]) | 114.0 |
| C-H | BrC1CC1C#Cc1ccc(Nc2nnc[nH]2)c2[c]cncc12 + hydrogen atom ([H]) | 112.5 |
| C-H | BrC1CC1C#Cc1c[c]c(Nc2nnc[nH]2)c2ccncc12 + hydrogen atom ([H]) | 111.9 |
| C-H | BrC1CC1C#Cc1ccc(Nc2nnc[nH]2)c2c[c]ncc12 + hydrogen atom ([H]) | 109.1 |
| C-H | BrC1[CH]C1C#Cc1ccc(Nc2nnc[nH]2)c2ccncc12 + hydrogen atom ([H]) | 107.8 |
| C-H | BrC1CC1C#Cc1ccc(Nc2nnc[nH]2)c2ccn[c]c12 + hydrogen atom ([H]) | 106.5 |
| C-H | Br[C]1CC1C#Cc1ccc(Nc2nnc[nH]2)c2ccncc12 + hydrogen atom ([H]) | 104.8 |
| C-H | BrC1C[C]1C#Cc1ccc(Nc2nnc[nH]2)c2ccncc12 + hydrogen atom ([H]) | 94.7 |
| C-N | [NH]c1ccc(C#CC2CC2Br)c2cnccc12 + [c]1nnc[nH]1 | 90.6 |
| C-N | BrC1CC1C#Cc1cc[c]c2ccncc12 + [NH]c1nnc[nH]1 | 86.5 |
| N-H | BrC1CC1C#Cc1ccc(NC2=NN=C[N]2)c2ccncc12 + hydrogen atom ([H]) | 84.4 |
| N-H | BrC1CC1C#Cc1ccc([N]c2nnc[nH]2)c2ccncc12 + hydrogen atom ([H]) | 77.8 |
| C-Br | bromine atom ([Br]) + C(#CC1[CH]C1)c1ccc(Nc2nnc[nH]2)c2ccncc12 | 77.0 |

COC(=O)c1cccc(C(=O)NCC=O)c1:

| bond | radicals formed | enthalpy of homolysis (kcal/mol) |
| --- | --- | --- |
| C-H | COC(=O)c1[c]ccc(C(=O)NCC=O)c1 + hydrogen atom ([H]) | 114.0 |
| C-H | COC(=O)c1c[c]cc(C(=O)NCC=O)c1 + hydrogen atom ([H]) | 113.1 |
| C-H | COC(=O)c1[c]c(C(=O)NCC=O)ccc1 + hydrogen atom ([H]) | 112.0 |
| C-H | COC(=O)c1cc[c]c(C(=O)NCC=O)c1 + hydrogen atom ([H]) | 111.6 |
| N-H | COC(=O)c1cccc(C(=O)[N]CC=O)c1 + hydrogen atom ([H]) | 109.0 |
| C-C | CO[C]=O + O=CCNC(=O)c1c[c]ccc1 | 107.8 |
| C-C | COC(=O)c1c[c]ccc1 + O=[C]NCC=O | 102.4 |
| C-O | methoxy radical (C[O]) + O=[C]c1cccc(C(=O)NCC=O)c1 | 101.0 |
| C-H | [CH2]OC(=O)c1cccc(C(=O)NCC=O)c1 + hydrogen atom ([H]) | 99.3 |
| C-N | COC(=O)c1cccc([C]=O)c1 + [NH]CC=O | 97.8 |
| C-H | COC(=O)c1cccc(C(=O)NC[C]=O)c1 + hydrogen atom ([H]) | 91.1 |
| C-N | COC(=O)c1cccc(C([NH])=O)c1 + [CH2]C=O | 88.7 |
| C-O | methyl radical ([CH3]) + [O]C(=O)c1cccc(C(=O)NCC=O)c1 | 88.2 |
| C-H | COC(=O)c1cccc(C(=O)N[CH]C=O)c1 + hydrogen atom ([H]) | 79.8 |
| C-C | [CH2]NC(=O)c1cccc(C(=O)OC)c1 + formyl radical ([CH]=O) | 77.2 |

C=C(CO)COC=C[SiH3]:

| bond | radicals formed | enthalpy of homolysis (kcal/mol) |
| --- | --- | --- |
| C-H | [CH]=C(CO)COC=C[SiH3] + hydrogen atom ([H]) | 112.4 |
| C-H | C=C(CO)CO[C]=C[SiH3] + hydrogen atom ([H]) | 107.6 |
| C-H | C=C(CO)COC=[C][SiH3] + hydrogen atom ([H]) | 105.6 |
| O-H | C=C(C[O])COC=C[SiH3] + hydrogen atom ([H]) | 105.2 |
| C-Si | [CH]=COCC(=C)CO + [SiH3] | 100.9 |
| C-O | C=C(C[O])CO + [CH]=C[SiH3] | 100.4 |
| C-C | C=[C]CO + [CH2]OC=C[SiH3] | 98.4 |
| C-C | C=[C]COC=C[SiH3] + [CH2]O | 96.9 |
| Si-H | C=C(CO)COC=C[SiH2] + hydrogen atom ([H]) | 90.8 |
| C-H | C=C([CH]OC=C[SiH3])CO + hydrogen atom ([H]) | 84.6 |
| C-H | C=C([CH]O)COC=C[SiH3] + hydrogen atom ([H]) | 81.3 |
| C-O | [CH2]C(=C)COC=C[SiH3] + hydroxyl radical ([OH]) | 80.8 |
| C-O | [CH2]C(=C)CO + [O]C=C[SiH3] | 53.3 |

C=Cc1ccc(C(=O)OC)cn1:

| bond | radicals formed | enthalpy of homolysis (kcal/mol) |
| --- | --- | --- |
| C-H | C=Cc1c[c]c(C(=O)OC)cn1 + hydrogen atom ([H]) | 113.4 |
| C-H | C=Cc1[c]cc(C(=O)OC)cn1 + hydrogen atom ([H]) | 113.2 |
| C-C | vinyl radical ([CH]=C) + COC(=O)c1cc[c]nc1 | 113.1 |
| C-H | [CH]=Cc1ccc(C(=O)OC)cn1 + hydrogen atom ([H]) | 111.5 |
| C-C | C=Cc1cc[c]cn1 + CO[C]=O | 108.5 |
| C-H | C=Cc1ccc(C(=O)OC)[c]n1 + hydrogen atom ([H]) | 107.6 |
| C-O | C=Cc1ccc([C]=O)cn1 + methoxy radical (C[O]) | 100.9 |
| C-H | [CH2]OC(=O)c1ccc(C=C)nc1 + hydrogen atom ([H]) | 99.4 |
| C-O | C=Cc1ccc(C([O])=O)cn1 + methyl radical ([CH3]) | 88.5 |